Calculated vibrations (isolated molecules, harmonic):

**CC[SiH2]OC[N+](=O)[O-], C3H9NO3Si**

Harmonic vibrations (cm^-1): 31, 58, 79, 92, 158, 208, 229, 295, 344, 475, 569, 593, 645, 703, 739, 768, 790, 899, 904, 978, 987, 1007, 1047, 1108, 1256, 1268, 1282, 1301, 1380, 1417, 1419, 1454, 1508, 1511, 1517, 1631, 2241, 2247, 3029, 3037, 3055, 3095, 3113, 3119, 3154
Zero-point energy: 339.4 kJ/mol
Entropy at 298.15 K (vibrations below 60 cm^-1 counted as 60): 415.9 J/(mol K)
Rotational constants (GHz): 3.261, 0.975, 0.878

**CC[SiH2]OCc1ccco1, C7H12O2Si**

Harmonic vibrations (cm^-1): 47, 53, 66, 90, 129, 181, 198, 199, 306, 321, 428, 519, 611, 642, 690, 726, 756, 766, 777, 800, 832, 884, 899, 901, 937, 970, 985, 996, 997, 1034, 1035, 1110, 1123, 1186, 1248, 1262, 1265, 1276, 1309, 1401, 1417, 1428, 1457, 1502, 1510, 1516, 1544, 1639, 2204, 2256, 3032, 3036, 3041, 3080, 3102, 3105, 3108, 3258, 3268, 3292
Zero-point energy: 465.0 kJ/mol
Entropy at 298.15 K (vibrations below 60 cm^-1 counted as 60): 443.2 J/(mol K)
Rotational constants (GHz): 1.580, 0.884, 0.670

**CN(C)CO[SiH2]CCO, C5H15NO2Si**

Harmonic vibrations (cm^-1): 48, 48, 83, 115, 166, 209, 233, 236, 245, 273, 326, 400, 407, 416, 517, 600, 655, 735, 775, 797, 810, 875, 915, 954, 958, 1010, 1048, 1069, 1089, 1106, 1128, 1160, 1192, 1214, 1216, 1254, 1311, 1322, 1339, 1407, 1423, 1435, 1443, 1476, 1494, 1500, 1509, 1512, 1521, 1525, 1530, 2206, 2262, 2968, 2973, 2977, 2981, 2996, 3040, 3071, 3082, 3087, 3102, 3134, 3153, 3503
Zero-point energy: 541.7 kJ/mol
Entropy at 298.15 K (vibrations below 60 cm^-1 counted as 60): 443.8 J/(mol K)
Rotational constants (GHz): 1.699, 1.025, 0.761

**CN(C)CO[SiH2]Oc1ccccc1, C9H15NO2Si**

Harmonic vibrations (cm^-1): 8, 19, 37, 74, 104, 145, 152, 204, 238, 242, 257, 317, 397, 419, 419, 442, 506, 516, 533, 621, 697, 702, 741, 765, 778, 836, 838, 865, 910, 937, 959, 979, 982, 999, 1020, 1030, 1047, 1049, 1077, 1100, 1107, 1122, 1171, 1193, 1194, 1243, 1290, 1314, 1349, 1358, 1375, 1422, 1443, 1470, 1487, 1489, 1500, 1513, 1518, 1529, 1534, 1635, 1650, 2284, 2287, 2986, 2995, 3038, 3080, 3083, 3094, 3123, 3125, 3182, 3188, 3197, 3207, 3213
Zero-point energy: 603.8 kJ/mol
Entropy at 298.15 K (vibrations below 60 cm^-1 counted as 60): 493.5 J/(mol K)
Rotational constants (GHz): 1.199, 0.407, 0.335

**CN(C)CO[SiH2][SiH3], C3H13NOSi2**

Harmonic vibrations (cm^-1): 32, 72, 99, 170, 206, 231, 248, 261, 328, 381, 402, 407, 426, 532, 577, 628, 765, 782, 838, 875, 919, 945, 966, 975, 1055, 1071, 1085, 1124, 1136, 1202, 1257, 1317, 1334, 1428, 1442, 1475, 1492, 1500, 1509, 1520, 1533, 2196, 2202, 2239, 2246, 2262, 2962, 2965, 2978, 3034, 3082, 3093, 3129, 3142
Zero-point energy: 419.1 kJ/mol
Entropy at 298.15 K (vibrations below 60 cm^-1 counted as 60): 417.8 J/(mol K)
Rotational constants (GHz): 2.174, 1.338, 1.023

**CN(C)CO[SiH2]c1ccc([N+](=O)[O-])cc1, C9H14N2O3Si**

Harmonic vibrations (cm^-1): 21, 40, 52, 58, 66, 113, 148, 153, 215, 235, 247, 272, 282, 326, 349, 392, 405, 406, 479, 516, 523, 549, 632, 659, 700, 732, 755, 789, 794, 860, 863, 867, 878, 918, 955, 989, 1001, 1038, 1059, 1071, 1080, 1116, 1124, 1126, 1138, 1140, 1201, 1206, 1252, 1305, 1319, 1331, 1343, 1386, 1412, 1430, 1443, 1475, 1492, 1501, 1509, 1522, 1523, 1532, 1580, 1633, 1644, 2243, 2266, 2964, 2970, 2985, 3051, 3082, 3089, 3128, 3138, 3175, 3185, 3232, 3233
Zero-point energy: 597.6 kJ/mol
Entropy at 298.15 K (vibrations below 60 cm^-1 counted as 60): 527.8 J/(mol K)
Rotational constants (GHz): 1.073, 0.275, 0.243